Electron affinities of radicals (calculated, gas phase, 298.15 K, machine-learned potential, ±0.5 kcal/mol):

radical: anion, electron affinity (kcal/mol)
[NH]Cc1ccccc1C=O: [NH-]Cc1ccccc1C=O, 32.6
CC(=O)[C]1CCN(CO)CC1: CC(=O)[C-]1CCN(CO)CC1, 38.8
[CH2]C(=O)C1CCN(CO)CC1: [CH2-]C(=O)C1CCN(CO)CC1, 49.2
CC(=O)C1CCN(C[O])CC1: CC(=O)C1CCN(C[O-])CC1, 51.5
O=C1CCC(Cl)C[C]1Br: O=C1CCC(Cl)C[C-]1Br, 53.2
O=C1[CH]CC(Cl)CC1Br: O=C1[CH-]CC(Cl)CC1Br, 54.5